Bond lengths and angles, calculated (isolated molecules, atoms numbered as in the SMILES, hydrogens last)

CS(=O)(=O)OCCB(O)O:

bond	length (Å)
C1-S2	1.750
S2=O3	1.423
S2=O4	1.434
S2-O5	1.574
O5-C6	1.463
C6-C7	1.509
C7-B8	1.594
B8-O9	1.368
B8-O10	1.349
C1-H11	1.085
C1-H12	1.087
C1-H13	1.085
C6-H14	1.090
C6-H15	1.087
C7-H16	1.094
C7-H17	1.095
O9-H18	0.956
O10-H19	0.964

angle	value (degrees)
C1-S2-O3	110.3
C1-S2-O4	109.6
C1-S2-O5	98.1
O3-S2-O4	118.4
O3-S2-O5	110.4
O4-S2-O5	108.1
S2-O5-C6	115.0
O5-C6-C7	107.9
C6-C7-B8	117.3
C7-B8-O9	119.2
C7-B8-O10	125.8
O9-B8-O10	115.0

CS(=O)(=O)OCCS:

bond	length (Å)
C1-S2	1.753
S2=O3	1.426
S2=O4	1.427
S2-O5	1.581
O5-C6	1.448
C6-C7	1.514
C7-S8	1.808
C1-H9	1.085
C1-H10	1.085
C1-H11	1.086
C6-H12	1.086
C6-H13	1.090
C7-H14	1.088
C7-H15	1.090
S8-H16	1.338

angle	value (degrees)
C1-S2-O3	109.0
C1-S2-O4	110.4
C1-S2-O5	98.0
O3-S2-O4	119.2
O3-S2-O5	109.1
O4-S2-O5	109.0
S2-O5-C6	117.1
O5-C6-C7	113.0
C6-C7-S8	114.2

CS(=O)(=O)OCC[SiH3]:

bond	length (Å)
C1-S2	1.753
S2=O3	1.426
S2=O4	1.426
S2-O5	1.583
O5-C6	1.455
C6-C7	1.506
C7-Si8	1.877
C1-H9	1.085
C1-H10	1.087
C1-H11	1.085
C6-H12	1.090
C6-H13	1.090
C7-H14	1.092
C7-H15	1.092
Si8-H16	1.474
Si8-H17	1.476
Si8-H18	1.476

angle	value (degrees)
C1-S2-O3	109.9
C1-S2-O4	109.8
C1-S2-O5	97.4
O3-S2-O4	119.1
O3-S2-O5	109.2
O4-S2-O5	109.2
S2-O5-C6	114.6
O5-C6-C7	107.5
C6-C7-Si8	112.8

CS(=O)(=O)OCCc1ccc(Cl)cc1:

bond	length (Å)
C1-S2	1.760
S2=O3	1.425
S2=O4	1.418
S2-O5	1.582
O5-C6	1.445
C6-C7	1.517
C7-C8	1.503
C8:C9	1.394
C9:C10	1.390
C10:C11	1.388
C11-Cl12	1.731
C11:C13	1.389
C13:C14	1.390
C14:C8	1.395
C1-H15	1.087
C1-H16	1.086
C1-H17	1.087
C6-H18	1.089
C6-H19	1.088
C7-H20	1.091
C7-H21	1.090
C9-H22	1.082
C10-H23	1.080
C13-H24	1.080
C14-H25	1.083

angle	value (degrees)
C1-S2-O3	108.5
C1-S2-O4	108.9
C1-S2-O5	102.3
O3-S2-O4	121.4
O3-S2-O5	108.9
O4-S2-O5	105.2
S2-O5-C6	118.3
O5-C6-C7	107.3
C6-C7-C8	111.5
C7-C8-C9	120.8
C7-C8-C14	120.5
C9-C8-C14	118.6
C8-C9-C10	121.0
C9-C10-C11	119.2

CS(=O)(=O)OCCc1ccc(N)cc1:

bond	length (Å)
C1-S2	1.759
S2=O3	1.419
S2=O4	1.426
S2-O5	1.580
O5-C6	1.447
C6-C7	1.517
C7-C8	1.503
C8:C9	1.394
C9:C10	1.388
C10:C11	1.397
C11-N12	1.396
C11:C13	1.396
C13:C14	1.389
C14:C8	1.393
C1-H15	1.085
C1-H16	1.087
C1-H17	1.087
C6-H18	1.088
C6-H19	1.089
C7-H20	1.092
C7-H21	1.090
C9-H22	1.084
C10-H23	1.083
N12-H24	1.006
N12-H25	1.006
C13-H26	1.082
C14-H27	1.082

angle	value (degrees)
C1-S2-O3	108.9
C1-S2-O4	108.6
C1-S2-O5	102.4
O3-S2-O4	121.2
O3-S2-O5	105.2
O4-S2-O5	109.0
S2-O5-C6	118.6
O5-C6-C7	107.7
C6-C7-C8	111.8
C7-C8-C9	120.9
C7-C8-C14	121.2
C9-C8-C14	117.8
C8-C9-C10	121.4
C9-C10-C11	120.4